Reaction enthalpies from bond strengths (computed, gas phase, 298.15 K, bond dissociation enthalpies in kJ/mol, ±2 kJ/mol)

COC(=O)OCBr + S -> SCBr + COC(=O)O; broken C-O in COC(=O)OCBr 363.6, S-H in S 380.5; formed C-S in SCBr 302.5, O-H in COC(=O)O 461.2; ΔH 744.1 - 763.7 = -19.6 kJ/mol

COC(=O)OCC(C)C + ClCl -> COC(=O)OCC(C)CCl + Cl; broken C-H in COC(=O)OCC(C)C 426.5, Cl-Cl in ClCl 242.0; formed C-Cl in COC(=O)OCC(C)CCl 357.4, H-Cl in Cl 431.1; ΔH 668.5 - 788.5 = -120.0 kJ/mol